Electron affinities of radicals, computed (isolated molecules, 298.15 K, ±0.7 kcal/mol):

| radical | anion | electron affinity (kcal/mol) |
| --- | --- | --- |
| [NH]c1ccc(COCC2CCC2)cc1 | [NH-]c1ccc(COCC2CCC2)cc1 | 41.6 |
| O=C([N]c1c[nH]c(O)n1)NC12CCCCCC1CCCC2 | O=C([N-]c1c[nH]c(O)n1)NC12CCCCCC1CCCC2 | 48.6 |
| [O]c1nc(NC(=O)NC23CCCCCC2CCCC3)c[nH]1 | O=C(Nc1c[nH]c([O-])n1)NC12CCCCCC1CCCC2 | 53.3 |
| O=C(NC1=C[N]C(O)=N1)NC12CCCCCC1CCCC2 | O=C(Nc1c[n-]c(O)n1)NC12CCCCCC1CCCC2 | 55.2 |
| O=C([N]C12CCCCCC1CCCC2)Nc1c[nH]c(O)n1 | O=C([N-]C12CCCCCC1CCCC2)Nc1c[nH]c(O)n1 | 62.7 |